Calculated acidities (gas phase, 298.15 K, ±0.02 eV)

CSc1c(O)ccc2onc(S(N)(=O)=O)c12:

ion formed: atom, deprotonation enthalpy (eV)
CSc1c([O-])ccc2onc(S(N)(=O)=O)c12: O, 14.363
CSc1c(O)ccc2onc(S([NH-])(=O)=O)c12: N, 14.500

COC(=O)CC(C)=O:

COC(=O)[CH-]C(C)=O: C, 14.844
[CH2-]C(=O)CC(=O)OC: C, 15.677

CC(=O)c1coc(CN)n1:

[CH2-]C(=O)c1coc(CN)n1: C, 15.661
CC(=O)c1coc(C[NH-])n1: N, 16.601

CSc1coc(C(=O)O)n1:

CSc1coc(C(=O)[O-])n1: O, 14.404

Nc1cccc(NC[N+](=O)[O-])c1:

Nc1cccc(N[CH-][N+](=O)[O-])c1: C, 15.138
Nc1cccc([N-]C[N+](=O)[O-])c1: N, 15.201
[NH-]c1cccc(NC[N+](=O)[O-])c1: N, 15.667